Conformers of C[Si](C)(C)N(C(=O)O)c1ccc(C(F)(F)F)cc1, computed (gas phase, atoms numbered as in the SMILES, hydrogens last, ±0.1 kcal/mol)

conformer,shape,relative energy (kcal/mol)
1,C1-Si2-N5-C6 62°; Si2-N5-C6-O7 0°; N5-C6-O8-H28 180°; Si2-N5-C9-C10 85°; C11-C12-C13-F14 145°,0.00
2,C1-Si2-N5-C6 62°; Si2-N5-C6-O7 -1°; N5-C6-O8-H28 180°; Si2-N5-C9-C10 83°; C11-C12-C13-F14 8°,0.01
3,C1-Si2-N5-C6 59°; Si2-N5-C6-O7 -178°; N5-C6-O8-H28 180°; Si2-N5-C9-C10 98°; C11-C12-C13-F14 121°,1.07